# Calculated conformers of C=C[C@H](C)OC(=O)Cc1ccc(N)cc1 (isolated molecules, atoms numbered as in the SMILES, hydrogens last, from a machine-learned potential, ±0.1 kcal/mol)

conformer	shape	energy above the lowest (kcal/mol)
1	C1-C2-C3-C4 112°; C2-C3-O5-C6 -86°; C3-O5-C6-O7 -6°; O5-C6-C8-C9 -79°; C6-C8-C9-C10 104°	0.00
2	C1-C2-C3-C4 128°; C2-C3-O5-C6 -149°; C3-O5-C6-O7 -2°; O5-C6-C8-C9 -67°; C6-C8-C9-C10 -77°	0.64
3	C1-C2-C3-C4 -118°; C2-C3-O5-C6 -158°; C3-O5-C6-O7 4°; O5-C6-C8-C9 82°; C6-C8-C9-C10 80°	0.64
4	C1-C2-C3-C4 -125°; C2-C3-O5-C6 -80°; C3-O5-C6-O7 -6°; O5-C6-C8-C9 -77°; C6-C8-C9-C10 -75°	0.65
5	C1-C2-C3-C4 -116°; C2-C3-O5-C6 -156°; C3-O5-C6-O7 -3°; O5-C6-C8-C9 -89°; C6-C8-C9-C10 -87°	1.01